# Vibrations (computed, isolated molecules, harmonic)

## COC(=O)[C@@H]1C[C@@H](CO[C@H]2CCc3snnc3[C@H]2C#N)CC[C@@H]1C, C17H23N3O3S

Frequencies (harmonic, cm-1): 10, 20, 26, 38, 59, 83, 85, 95, 108, 125, 137, 160, 173, 189, 210, 230, 244, 256, 261, 281, 297, 302, 307, 341, 353, 370, 382, 402, 418, 450, 459, 494, 526, 536, 552, 574, 655, 673, 678, 691, 745, 758, 774, 802, 823, 832, 861, 871, 893, 907, 926, 931, 960, 969, 977, 1013, 1013, 1032, 1049, 1056, 1072, 1080, 1098, 1116, 1129, 1133, 1155, 1165, 1176, 1185, 1186, 1199, 1203, 1219, 1229, 1239, 1249, 1252, 1274, 1291, 1302, 1304, 1329, 1336, 1338, 1344, 1348, 1351, 1353, 1379, 1395, 1396, 1405, 1406, 1415, 1419, 1430, 1434, 1479, 1485, 1489, 1494, 1496, 1501, 1502, 1505, 1508, 1510, 1517, 1562, 1778, 2296, 2974, 2983, 3011, 3024, 3026, 3028, 3028, 3033, 3042, 3054, 3054, 3063, 3069, 3074, 3079, 3084, 3086, 3096, 3101, 3113, 3115, 3144, 3178
Zero-point energy: 245.0 kcal/mol
Entropy at 298.15 K (vibrations below 60 cm^-1 counted as 60): 670.1 J/(mol K)
Rotational constants (GHz): 0.644, 0.080, 0.077

## COC(=O)[C@@H]1C[C@@](Cl)([Si](C)(C)CC(=O)Nc2ccccc2)[C@@H](F)N1, C16H22ClFN2O3Si

Frequencies (harmonic, cm-1): 21, 33, 41, 44, 53, 61, 74, 84, 91, 124, 136, 142, 146, 153, 159, 162, 169, 177, 187, 210, 225, 234, 257, 286, 296, 332, 348, 357, 366, 379, 414, 424, 440, 513, 534, 538, 572, 585, 602, 623, 646, 676, 684, 704, 706, 728, 732, 750, 769, 774, 780, 830, 837, 848, 850, 859, 866, 876, 887, 920, 961, 981, 982, 986, 998, 1003, 1016, 1043, 1049, 1051, 1080, 1103, 1110, 1139, 1172, 1173, 1186, 1195, 1201, 1217, 1228, 1263, 1268, 1282, 1286, 1291, 1296, 1327, 1342, 1355, 1358, 1378, 1400, 1456, 1459, 1464, 1467, 1471, 1472, 1476, 1482, 1492, 1497, 1508, 1536, 1572, 1647, 1652, 1741, 1789, 3031, 3032, 3040, 3056, 3068, 3105, 3112, 3114, 3122, 3126, 3127, 3131, 3152, 3159, 3169, 3185, 3185, 3194, 3208, 3251, 3581, 3603
Zero-point energy: 230.1 kcal/mol
Entropy at 298.15 K (vibrations below 60 cm^-1 counted as 60): 719.9 J/(mol K)
Rotational constants (GHz): 0.242, 0.195, 0.135

## COC(=O)[C@@H]1C[C@@](Cl)([Si](C)(C)CC(=O)Nc2ccccc2)[C@H](F)N1, C16H22ClFN2O3Si

Frequencies (harmonic, cm-1): 17, 21, 30, 37, 43, 56, 75, 88, 96, 107, 130, 137, 145, 150, 161, 167, 171, 188, 204, 207, 226, 234, 264, 286, 288, 320, 339, 352, 372, 396, 412, 413, 432, 469, 511, 535, 571, 604, 621, 626, 665, 679, 701, 703, 721, 730, 730, 749, 767, 771, 786, 814, 840, 846, 855, 864, 864, 876, 892, 919, 944, 974, 979, 983, 985, 1002, 1017, 1048, 1050, 1079, 1098, 1102, 1109, 1134, 1171, 1173, 1186, 1200, 1204, 1220, 1231, 1264, 1268, 1277, 1287, 1292, 1300, 1312, 1340, 1357, 1371, 1378, 1384, 1447, 1454, 1460, 1466, 1469, 1472, 1474, 1482, 1497, 1507, 1509, 1535, 1567, 1646, 1652, 1740, 1800, 3028, 3030, 3033, 3057, 3069, 3078, 3110, 3112, 3118, 3122, 3135, 3137, 3138, 3153, 3169, 3185, 3186, 3196, 3210, 3252, 3560, 3597
Zero-point energy: 229.9 kcal/mol
Entropy at 298.15 K (vibrations below 60 cm^-1 counted as 60): 721.4 J/(mol K)
Rotational constants (GHz): 0.289, 0.147, 0.118

## COC(=O)[C@H]1C[C@@H](Cl)C1, C6H9ClO2

Frequencies (harmonic, cm-1): 10, 65, 134, 158, 224, 232, 310, 320, 342, 417, 551, 663, 755, 803, 825, 885, 941, 952, 1024, 1045, 1070, 1076, 1128, 1186, 1190, 1216, 1235, 1240, 1256, 1276, 1295, 1320, 1410, 1478, 1480, 1496, 1505, 1508, 1792, 3067, 3081, 3084, 3115, 3120, 3150, 3152, 3159, 3182
Zero-point energy: 91.4 kcal/mol
Entropy at 298.15 K (vibrations below 60 cm^-1 counted as 60): 402.1 J/(mol K)
Rotational constants (GHz): 4.800, 0.568, 0.553

## COC(=O)[C@@H]1C[C@@H]2[C@@H](CN[C@@H]2OC)[C@H](Cl)C1, C11H18ClNO3

Frequencies (harmonic, cm-1): 19, 49, 75, 92, 94, 127, 136, 156, 180, 203, 214, 221, 260, 270, 305, 328, 341, 364, 434, 462, 517, 525, 547, 636, 691, 707, 783, 803, 822, 847, 886, 900, 916, 934, 952, 999, 1023, 1033, 1045, 1082, 1089, 1121, 1130, 1143, 1145, 1164, 1184, 1185, 1196, 1211, 1214, 1223, 1237, 1256, 1274, 1282, 1308, 1313, 1322, 1350, 1355, 1361, 1383, 1399, 1410, 1413, 1422, 1460, 1473, 1479, 1485, 1496, 1496, 1499, 1509, 1526, 1534, 1789, 2986, 2997, 3014, 3022, 3037, 3052, 3064, 3071, 3076, 3091, 3096, 3100, 3108, 3119, 3142, 3145, 3177, 3601
Zero-point energy: 182.6 kcal/mol
Entropy at 298.15 K (vibrations below 60 cm^-1 counted as 60): 535.4 J/(mol K)
Rotational constants (GHz): 0.625, 0.342, 0.255

## COC(=O)[C@@H]1C[C@@H]2[C@@H](CN[C@H]2OC)[C@H](Cl)C1, C11H18ClNO3

Frequencies (harmonic, cm-1): 22, 47, 52, 91, 95, 122, 148, 154, 181, 210, 219, 247, 262, 285, 297, 333, 338, 384, 430, 461, 483, 503, 606, 640, 670, 733, 767, 800, 817, 848, 895, 921, 932, 943, 971, 980, 1002, 1031, 1062, 1068, 1090, 1113, 1129, 1149, 1152, 1156, 1183, 1186, 1200, 1208, 1213, 1224, 1230, 1243, 1272, 1286, 1295, 1312, 1326, 1337, 1348, 1363, 1375, 1388, 1406, 1410, 1422, 1459, 1479, 1480, 1491, 1496, 1505, 1505, 1509, 1516, 1527, 1793, 2989, 2996, 3002, 3037, 3046, 3049, 3052, 3063, 3065, 3081, 3095, 3097, 3102, 3113, 3141, 3148, 3180, 3575
Zero-point energy: 182.5 kcal/mol
Entropy at 298.15 K (vibrations below 60 cm^-1 counted as 60): 536.4 J/(mol K)
Rotational constants (GHz): 0.558, 0.325, 0.227